# Calculated bond dissociation enthalpy by substituent (isolated molecules, 298.15 K, ±0.03 eV)

substituent,molecule,product,bond dissociation enthalpy (eV)
4-fluorophenyl,C=CCC(CC=O)c1ccc(F)cc1,C=CC[C](CC=O)c1ccc(F)cc1 + [H],3.789
methyl,C=CCC(C)CC=O,C=CC[C](C)CC=O + [H],4.221
allyl,C=CCC(CC=C)CC=O,C=CC[C](CC=C)CC=O + [H],4.209
cyclobutyl,C=CCC(CC=O)C1CCC1,C=CC[C](CC=O)C1CCC1 + [H],4.208
dihydroxyboryl,C=CCC(CC=O)B(O)O,C=CC[C](CC=O)B(O)O + [H],3.971
H,C=CCCCC=O,C=CC[CH]CC=O + [H],4.324